# Geometry (computed, isolated molecules, Å, at the energy minimum)

24
C8H10N4O2
H -1.94 -1.92 3.05
N 1.04 0.23 0.72
N 2.34 2.00 -0.32
H 0.49 -3.15 0.47
O -1.58 0.67 -2.44
H -1.25 -2.96 0.22
C -1.73 -1.19 2.27
N -0.96 -0.36 -0.47
C 2.12 2.67 -1.41
C -0.41 -1.52 1.59
H 0.66 2.74 -2.94
H 0.40 -1.47 2.32
C 0.41 1.33 -1.33
O 2.90 3.63 -1.91
H -1.70 -0.20 2.73
H -0.64 -3.66 1.72
N 0.99 2.33 -2.09
C -0.08 -0.48 0.55
H 3.64 3.72 -1.31
C -0.45 -2.91 0.96
C -0.72 0.54 -1.41
H -2.28 0.03 -2.28
H -2.54 -1.21 1.55
C 1.27 1.13 -0.24

Structure: CC(C)c1nc(O)c2[nH]c(O)nc2n1

18
C7H8ClNS
C -0.49 0.52 0.27
H 0.97 2.32 -1.14
C 1.15 1.54 -1.87
N 1.40 0.31 -1.25
Cl -0.32 1.57 -2.97
C 0.57 -0.21 -0.26
H -0.74 1.50 -0.12
C -1.27 -0.03 1.30
H 1.98 1.81 -2.51
S -2.61 0.86 2.02
C -0.99 -1.30 1.79
C 0.84 -1.49 0.23
C 0.06 -2.02 1.25
H 1.67 -2.06 -0.18
H 1.82 -0.39 -1.85
H -1.60 -1.72 2.58
H 0.28 -3.01 1.63
H -2.72 1.79 1.06

Structure: Sc1cccc(NCCl)c1

33
C13H18O2
H 0.23 -2.25 3.15
H 2.31 0.64 0.21
H 2.15 1.26 -5.53
C -0.28 -1.51 2.54
C 0.31 0.56 -0.59
H 1.04 -1.37 -1.21
H 2.68 -0.45 -2.55
C -1.56 -1.10 2.92
C -0.34 -0.02 0.63
C -2.23 -0.15 2.16
O 2.43 1.10 -4.63
O -2.06 -1.69 4.05
H -0.39 1.29 -1.03
C 1.64 1.29 -0.35
H -3.37 -0.21 4.69
H -4.09 -1.49 3.68
H -3.58 -1.85 5.35
H 1.51 2.22 0.21
H -3.22 0.19 2.43
C 0.68 -0.46 -1.68
H 1.31 -1.31 1.14
H 1.11 -0.49 -4.42
H 0.47 1.09 -3.93
H 1.64 2.34 -2.23
C 2.17 1.50 -1.77
C 0.31 -0.98 1.41
H -2.14 1.11 0.44
C -3.35 -1.28 4.45
H 3.23 1.73 -1.81
H -0.18 -0.73 -2.29
C -1.61 0.37 1.03
C 1.37 0.45 -3.94
C 1.81 0.20 -2.52

Structure: COc1ccc([C@H]2CC[C@H](CO)C2)cc1

33
C13H18O2
C -0.77 0.59 -0.64
H 0.71 2.62 0.41
C 2.24 1.58 1.48
H 2.71 2.50 1.81
H 0.05 0.50 -2.68
C -0.63 -0.05 -2.02
C -3.52 -1.78 -1.27
C 2.12 -0.82 1.39
C -2.07 -0.10 -2.54
O 3.86 0.15 2.60
H -2.50 0.46 0.71
H -4.22 -1.91 -2.10
C 0.45 0.50 0.23
H -2.22 -0.85 -3.32
H -2.33 0.86 -2.97
O -2.52 -2.79 -1.30
C 0.99 -0.74 0.60
H 3.87 1.92 3.69
H -2.10 -2.77 -2.16
H -0.23 -1.06 -1.90
C -2.94 -0.37 -1.29
C 4.52 1.31 3.07
C 1.10 1.65 0.68
H 2.53 -1.78 1.68
H -4.07 -1.95 -0.34
H -3.79 0.32 -1.27
H -1.71 -1.07 0.35
H 5.36 0.96 3.65
H -1.01 1.65 -0.79
C 2.75 0.34 1.83
C -2.01 -0.12 -0.08
H 4.88 1.92 2.23
H 0.51 -1.65 0.27

Structure: COc1ccc([C@H]2CC[C@@H](CO)C2)cc1

22
C6H11NO4
C 0.50 -0.52 0.84
O -0.18 -2.00 2.51
C -0.31 -0.07 -0.39
N 0.04 -1.86 1.32
H -2.81 2.60 -0.24
H 2.22 -1.64 0.18
C -2.84 1.66 0.30
C 2.01 0.20 -0.92
H 2.86 -0.08 -1.55
C 0.66 -0.13 -1.56
H -1.21 -0.68 -0.53
H -3.51 1.74 1.16
H 0.34 0.16 1.67
O -1.57 1.37 0.87
H 2.07 1.27 -0.72
O -0.66 1.29 -0.26
H 2.65 -0.23 1.14
C 1.97 -0.60 0.38
O -0.08 -2.73 0.47
H 0.37 0.54 -2.36
H 0.67 -1.15 -1.95
H -3.17 0.85 -0.35

Structure: COO[C@H]1CCC[C@@H]1[N+](=O)[O-]